Reaction enthalpies from bond strengths (computed, isolated molecules, 298.15 K, bond dissociation enthalpies in kJ/mol, from a machine-learned potential, ±2 kJ/mol):

O=c1ccoc(CF)c1 + ClCl (chlorine) → Cl (hydrogen chloride) + O=c1ccoc(C(F)Cl)c1
Broken: H-C in O=c1ccoc(CF)c1 371.8, Cl-Cl in ClCl (chlorine) 242.0
Formed: H-Cl in Cl (hydrogen chloride) 431.1, C-Cl in O=c1ccoc(C(F)Cl)c1 299.8
ΔH = 613.8 - 730.9 = -117.1 kJ/mol

O=[N+]([O-])CNCCl + OO (hydrogen peroxide) → O=[N+]([O-])CNC(O)Cl + O (water)
Broken: C-H in O=[N+]([O-])CNCCl 399.7, O-O in OO (hydrogen peroxide) 209.5
Formed: C-O in O=[N+]([O-])CNC(O)Cl 401.6, H-O in O (water) 496.4
ΔH = 609.2 - 898.0 = -288.8 kJ/mol